Reaction energies (computed, isolated molecules, 298.15 K, ±0.6 kcal/mol)

{"reaction": "C=C=CCCCO + ClCl = C=C=CCC(Cl)CO + Cl", "reaction_enthalpy_kcal_per_mol": -32.0, "delta_g_kcal_per_mol": -31.5}